Geometry and vibrations (calculated, isolated molecules, Å, at the energy minimum)

ON[C@]12CCC[C@]13CCSC[C@@H]3SC2, C10H17NOS2

Harmonic vibrations (cm^-1): 61, 101, 115, 159, 168, 177, 201, 235, 279, 303, 312, 330, 351, 379, 396, 450, 480, 508, 567, 609, 675, 682, 725, 744, 758, 776, 801, 849, 867, 870, 921, 930, 939, 959, 974, 1009, 1018, 1039, 1058, 1065, 1080, 1089, 1130, 1152, 1184, 1187, 1193, 1214, 1234, 1243, 1261, 1272, 1280, 1286, 1306, 1317, 1328, 1348, 1350, 1367, 1371, 1381, 1475, 1485, 1494, 1496, 1498, 1509, 1511, 1525, 3036, 3050, 3053, 3056, 3057, 3063, 3069, 3070, 3091, 3102, 3107, 3112, 3116, 3122, 3133, 3438, 3839
Zero-point energy: 699 kJ/mol
Entropy at 298.15 K (vibrations below 60 cm^-1 counted as 60): 471.2 J/(mol K)
Rotational constants (GHz): 0.805, 0.480, 0.424

31
C10H17NOS2
O 2.107 2.469 -0.614
N 0.820 1.871 -0.352
C 1.039 0.439 -0.162
C 1.567 -0.231 -1.427
C 1.127 -1.705 -1.311
C 0.124 -1.762 -0.140
C -0.286 -0.305 0.140
C -1.426 0.112 -0.801
C -2.779 -0.396 -0.327
S -3.327 0.439 1.196
C -1.716 0.973 1.834
C -0.663 -0.102 1.621
S 0.881 0.336 2.505
C 1.942 0.167 1.046
H 1.957 2.921 -1.447
H 0.582 2.258 0.560
H 2.644 -0.112 -1.526
H 1.104 0.250 -2.290
H 0.671 -2.042 -2.240
H 1.975 -2.362 -1.123
H 0.591 -2.186 0.750
H -0.746 -2.379 -0.362
H -1.460 1.196 -0.908
H -1.224 -0.295 -1.795
H -3.545 -0.195 -1.073
H -2.755 -1.472 -0.154
H -1.416 1.912 1.368
H -1.867 1.162 2.896
H -1.045 -1.036 2.036
H 2.379 -0.829 1.003
H 2.744 0.901 1.097

ON[C@]12CCC[C@@]13CCSC[C@H]3SC2, C10H17NOS2

Harmonic vibrations (cm^-1): 98, 115, 129, 139, 171, 218, 229, 285, 300, 307, 328, 340, 362, 386, 414, 439, 452, 491, 604, 622, 672, 692, 716, 729, 745, 771, 787, 840, 851, 871, 907, 917, 924, 948, 988, 1000, 1014, 1025, 1048, 1051, 1075, 1108, 1116, 1141, 1166, 1184, 1194, 1198, 1228, 1236, 1264, 1270, 1277, 1285, 1296, 1312, 1325, 1331, 1339, 1371, 1374, 1381, 1476, 1482, 1490, 1495, 1504, 1512, 1521, 1525, 3048, 3058, 3059, 3062, 3065, 3076, 3080, 3091, 3097, 3105, 3112, 3122, 3131, 3144, 3144, 3462, 3840
Zero-point energy: 700 kJ/mol
Entropy at 298.15 K (vibrations below 60 cm^-1 counted as 60): 460.9 J/(mol K)
Rotational constants (GHz): 0.911, 0.503, 0.392

31
C10H17NOS2
O 2.746 -1.062 -1.817
N 1.836 -0.063 -1.313
C 0.815 -0.772 -0.507
C -0.091 -1.479 -1.503
C -0.959 -0.320 -2.066
C -0.720 0.914 -1.154
C -0.110 0.299 0.113
C -1.225 -0.322 0.973
C -2.286 0.703 1.395
S -1.598 2.349 1.757
C 0.045 1.784 2.234
C 0.778 1.119 1.065
S 1.988 -0.114 1.751
C 1.479 -1.491 0.652
H 2.739 -0.889 -2.760
H 2.427 0.448 -0.663
H -0.698 -2.235 -1.007
H 0.490 -1.983 -2.271
H -0.683 -0.091 -3.094
H -2.012 -0.600 -2.075
H -0.013 1.599 -1.616
H -1.633 1.468 -0.957
H -1.733 -1.125 0.441
H -0.782 -0.763 1.867
H -3.017 0.856 0.602
H -2.819 0.338 2.271
H 0.590 2.658 2.587
H -0.045 1.095 3.072
H 1.329 1.877 0.507
H 2.366 -2.038 0.344
H 0.796 -2.159 1.172